# Computed geometry (isolated molecules, Å, at the energy minimum)

26
C11H14O
H -3.837 -1.588 -0.638
H 3.903 -0.060 -0.442
C 3.357 0.870 -0.287
H 3.542 1.201 0.737
H 1.713 0.345 -1.551
H 1.255 2.376 0.678
C -2.800 -1.357 -0.428
C -3.553 -0.145 1.594
H 0.055 1.894 -0.522
H -0.920 0.276 1.868
C -0.122 -0.744 0.147
H -4.572 -0.449 1.291
H -2.030 -2.387 -2.149
H 1.508 2.760 -1.025
H 1.426 -0.062 1.447
C 1.317 -0.400 0.413
H 3.770 1.623 -0.958
C 1.864 0.686 -0.522
C -1.789 -1.802 -1.273
O -3.379 0.518 2.592
C -0.466 -1.497 -0.983
C -2.474 -0.610 0.700
H 1.928 -1.298 0.305
C 1.123 2.004 -0.340
H 0.319 -1.850 -1.640
C -1.141 -0.307 0.983

Structure: CC(C)Cc1cccc(C=O)c1